Relaxed molecules: computed positions (bohr); atoms in no particular order

N1: at (3.175, -0.778, -10.813)
C2: at (-1.396, -1.062, 3.380)
C3: at (-0.264, -1.049, 1.003)
C4: at (-1.695, -1.078, -1.216)
C5: at (2.731, 4.386, 9.384)
H6: at (4.325, -2.247, -11.180)
C7: at (-0.306, 0.396, -8.071)
C8: at (-1.474, 0.332, -5.725)
H9: at (4.706, -3.356, -6.786)
H10: at (1.779, -0.972, 0.875)
C11: at (-0.451, -1.042, -3.716)
H12: at (1.696, 2.795, 4.873)
H13: at (-3.187, 1.409, -5.437)
C14: at (2.973, -2.311, -6.494)
H15: at (-1.085, 2.841, 6.732)
H16: at (-0.761, -1.809, 7.310)
H17: at (1.996, -1.852, 5.453)
H18: at (2.615, -3.478, -2.650)
C19: at (0.193, -0.896, 5.729)
C20: at (1.935, -0.931, -8.487)
C21: at (1.793, -2.361, -4.153)
C22: at (0.704, 1.839, 6.424)
H23: at (-4.930, -1.112, 5.367)
C24: at (-4.328, -1.126, -1.011)
H25: at (0.999, 5.447, 9.773)
H26: at (3.859, 4.285, 11.095)
H27: at (-7.518, -1.189, 1.479)
H28: at (-1.119, 1.507, -9.584)
C29: at (-5.479, -1.132, 1.346)
H30: at (2.025, -0.423, -12.287)
H31: at (3.799, 5.385, 7.923)
C32: at (-4.025, -1.100, 3.533)
H33: at (-5.469, -1.205, -2.705)
O34: at (2.184, 1.892, 8.639)

Bonds of each atom but hydrogen, with their lengths:
N1: H6 1.901, C20 2.640, H30 1.903
C2: C3 2.633, C19 2.841, C32 2.634
C3: C2 2.633, C4 2.641, H10 2.048
C4: C3 2.641, C11 2.793, C24 2.641
C5: H25 2.068, H26 2.052, H31 2.067, O34 2.660
C7: C8 2.621, C20 2.637, H28 2.046
C8: C7 2.621, C11 2.640, H13 2.044
C11: C4 2.793, C8 2.640, C21 2.639
C14: H9 2.045, C20 2.637, C21 2.622
C19: C2 2.841, H16 2.060, H17 2.059, C22 2.868
C20: N1 2.640, C7 2.637, C14 2.637
C21: C11 2.639, C14 2.622, H18 2.045
C22: H12 2.075, H15 2.073, C19 2.868, O34 2.664
C24: C4 2.641, C29 2.623, H33 2.044
C29: C24 2.623, H27 2.044, C32 2.626
C32: C2 2.634, H23 2.045, C29 2.626
O34: C5 2.660, C22 2.664

Aromatic bonds: C2:C3, C2:C32, C3:C4, C4:C24, C7:C8, C7:C20, C8:C11, C11:C21, C14:C20, C14:C21, C24:C29, C29:C32

SMILES: COCCc1cccc(-c2ccc(N)cc2)c1

Atoms in the order of the SMILES: C5, O34, C22, C19, C2, C32, C29, C24, C4, C11, C21, C14, C20, N1, C7, C8, C3


H1: at (0.077, -0.410, -4.961)
O2: at (6.528, -1.479, 5.396)
H3: at (3.575, 1.925, 6.636)
H4: at (1.671, -4.222, 3.603)
H5: at (0.894, 0.022, 5.974)
C6: at (-0.121, 1.916, 1.485)
H7: at (0.774, 6.068, -3.285)
C8: at (-2.976, 2.668, -2.246)
H9: at (4.651, 6.895, -0.815)
H10: at (4.798, -4.852, 2.519)
H11: at (-6.712, -0.471, -0.584)
C12: at (2.642, 0.790, 5.196)
C13: at (-3.298, -0.123, -2.731)
C14: at (-0.612, 3.235, -0.745)
C15: at (-3.772, -5.334, -3.539)
H16: at (-7.135, -5.065, -1.293)
C17: at (-1.747, -4.009, -4.579)
C18: at (2.061, 2.346, 2.882)
H19: at (-4.630, 3.374, -1.234)
C20: at (4.404, -1.392, 4.552)
H21: at (-0.351, -4.993, -5.701)
H22: at (-2.890, 3.687, -4.037)
H23: at (2.857, -2.556, 0.999)
C24: at (-1.512, -1.429, -4.171)
C25: at (-5.316, -1.463, -1.706)
C26: at (3.384, -3.397, 2.805)
H27: at (5.501, 4.490, 3.100)
H28: at (-3.953, -7.342, -3.853)
C29: at (3.788, 4.154, 2.036)
C30: at (3.311, 5.495, -0.167)
C31: at (-5.556, -4.053, -2.105)
C32: at (1.124, 5.034, -1.556)
H33: at (-1.455, 0.493, 2.115)

Bonds of each atom but hydrogen, with their lengths:
O2: C20 2.287
C6: C14 2.637, C18 2.626, H33 2.050
C8: C13 2.851, C14 2.857, H19 2.064, H22 2.062
C12: H3 2.057, H5 2.062, C18 2.848, C20 2.878
C13: C8 2.851, C24 2.640, C25 2.630
C14: C6 2.637, C8 2.857, C32 2.628
C15: C17 2.634, H28 2.040, C31 2.623
C17: C15 2.634, H21 2.044, C24 2.623
C18: C6 2.626, C12 2.848, C29 2.640
C20: O2 2.287, C12 2.878, C26 2.848
C24: H1 2.046, C13 2.640, C17 2.623
C25: H11 2.047, C13 2.630, C31 2.632
C26: H4 2.062, H10 2.049, C20 2.848, H23 2.061
C29: C18 2.640, H27 2.044, C30 2.623
C30: H9 2.043, C29 2.623, C32 2.632
C31: C15 2.623, H16 2.044, C25 2.632
C32: H7 2.045, C14 2.628, C30 2.632

Double bond: O2=C20
Aromatic bonds: C6:C14, C6:C18, C13:C24, C13:C25, C14:C32, C15:C17, C15:C31, C17:C24, C18:C29, C25:C31, C29:C30, C30:C32

SMILES: CC(=O)Cc1cccc(Cc2ccccc2)c1

Atoms in the order of the SMILES: C26, C20, O2, C12, C18, C29, C30, C32, C14, C8, C13, C24, C17, C15, C31, C25, C6